Enthalpies of homolysis, computed (isolated molecules, 298.15 K, ±0.02 eV):

CC(=O)NCC=CBr

{"bond": "C-N", "radicals_formed": "CC([NH])=O + [CH2]C=CBr", "enthalpy_of_homolysis_ev": 3.446}
{"bond": "C-H", "radicals_formed": "CC(=O)N[CH]C=CBr + [H]", "enthalpy_of_homolysis_ev": 3.467}
{"bond": "C-Br", "radicals_formed": "[CH]=CCNC(C)=O + [Br]", "enthalpy_of_homolysis_ev": 3.496}
{"bond": "C-C", "radicals_formed": "[CH3] + O=[C]NCC=CBr", "enthalpy_of_homolysis_ev": 3.851}
{"bond": "C-C", "radicals_formed": "[CH2]NC(C)=O + [CH]=CBr", "enthalpy_of_homolysis_ev": 4.057}
{"bond": "C-N", "radicals_formed": "C[C]=O + [NH]CC=CBr", "enthalpy_of_homolysis_ev": 4.171}
{"bond": "C-H", "radicals_formed": "[CH2]C(=O)NCC=CBr + [H]", "enthalpy_of_homolysis_ev": 4.270}
{"bond": "C-H", "radicals_formed": "CC(=O)NC[C]=CBr + [H]", "enthalpy_of_homolysis_ev": 4.658}
{"bond": "N-H", "radicals_formed": "CC(=O)[N]CC=CBr + [H]", "enthalpy_of_homolysis_ev": 4.665}
{"bond": "C-H", "radicals_formed": "CC(=O)NCC=[C]Br + [H]", "enthalpy_of_homolysis_ev": 4.709}

CNC1CNCO1

{"bond": "C-N", "radicals_formed": "[CH3] + [NH]C1CNCO1", "enthalpy_of_homolysis_ev": 3.631}
{"bond": "C-N", "radicals_formed": "C[NH] + [CH]1CNCO1", "enthalpy_of_homolysis_ev": 3.689}
{"bond": "N-H", "radicals_formed": "CNC1C[N]CO1 + [H]", "enthalpy_of_homolysis_ev": 4.055}
{"bond": "C-H", "radicals_formed": "CNC1CN[CH]O1 + [H]", "enthalpy_of_homolysis_ev": 4.079}
{"bond": "C-H", "radicals_formed": "[CH2]NC1CNCO1 + [H]", "enthalpy_of_homolysis_ev": 4.090}
{"bond": "C-H", "radicals_formed": "CN[C]1CNCO1 + [H]", "enthalpy_of_homolysis_ev": 4.107}
{"bond": "C-H", "radicals_formed": "CNC1[CH]NCO1 + [H]", "enthalpy_of_homolysis_ev": 4.135}
{"bond": "N-H", "radicals_formed": "C[N]C1CNCO1 + [H]", "enthalpy_of_homolysis_ev": 4.222}

Nc1ccccc1CO

{"bond": "C-O", "radicals_formed": "[CH2]c1ccccc1N + [OH]", "enthalpy_of_homolysis_ev": 3.617}
{"bond": "C-H", "radicals_formed": "Nc1ccccc1[CH]O + [H]", "enthalpy_of_homolysis_ev": 3.668}
{"bond": "N-H", "radicals_formed": "[NH]c1ccccc1CO + [H]", "enthalpy_of_homolysis_ev": 3.917}
{"bond": "C-C", "radicals_formed": "Nc1[c]cccc1 + [CH2]O", "enthalpy_of_homolysis_ev": 4.436}
{"bond": "O-H", "radicals_formed": "Nc1ccccc1C[O] + [H]", "enthalpy_of_homolysis_ev": 4.608}
{"bond": "C-N", "radicals_formed": "[NH2] + OCc1[c]cccc1", "enthalpy_of_homolysis_ev": 4.629}
{"bond": "C-H", "radicals_formed": "Nc1ccc[c]c1CO + [H]", "enthalpy_of_homolysis_ev": 4.873}
{"bond": "C-H", "radicals_formed": "Nc1c[c]ccc1CO + [H]", "enthalpy_of_homolysis_ev": 4.877}
{"bond": "C-H", "radicals_formed": "Nc1[c]cccc1CO + [H]", "enthalpy_of_homolysis_ev": 4.905}
{"bond": "C-H", "radicals_formed": "Nc1cc[c]cc1CO + [H]", "enthalpy_of_homolysis_ev": 4.929}